Calculated proton affinities (isolated molecules, 298.15 K, ±0.6 kcal/mol)

CSc1cccc(S(=O)(=O)NCC(C)(C)C)c1

ion formed: atom; proton affinity (kcal/mol)
CSc1cccc(S(=O)(=[OH+])NCC(C)(C)C)c1: O; 202.1
C[SH+]c1cccc(S(=O)(=O)NCC(C)(C)C)c1: S; 197.2

C=CC(N=C=O)c1ccc(C#N)cc1

C=CC(N=C=O)c1ccc(C#[NH+])cc1: N; 195.4
C=CC([NH+]=C=O)c1ccc(C#N)cc1: N; 187.0
C=CC(N=C=[OH+])c1ccc(C#N)cc1: O; 171.7

O=S(=O)(Nc1cnccn1)c1ccccc1C(F)F

O=S(=O)(Nc1cncc[nH+]1)c1ccccc1C(F)F: N; 217.4
O=S(=O)(Nc1c[nH+]ccn1)c1ccccc1C(F)F: N; 214.6

CC(C)(C)COc1cccc(CO)c1

CC(C)(C)C[OH+]c1cccc(CO)c1: O; 197.4
CC(C)(C)COc1cccc(C[OH2+])c1: O; 193.9